Conformers, calculated (isolated molecules, atoms numbered as in the SMILES, hydrogens last, machine-learned potential, ±0.4 kJ/mol)

CC#C/C=C/C=C/C=C\CC#N:

conformer  shape                                                      ΔE (kJ/mol)
1          C4-C5-C6-C7 -180°; C6-C7-C8-C9 -180°; C8-C9-C10-C11 -120°  0.0
2          C4-C5-C6-C7 -180°; C6-C7-C8-C9 180°; C8-C9-C10-C11 118°    0.0
3          C4-C5-C6-C7 180°; C6-C7-C8-C9 39°; C8-C9-C10-C11 -99°      8.7
4          C4-C5-C6-C7 -179°; C6-C7-C8-C9 39°; C8-C9-C10-C11 142°     11.4
5          C4-C5-C6-C7 27°; C6-C7-C8-C9 -179°; C8-C9-C10-C11 -121°    13.8

CC#C/C=C/C=C/C=C/N(C)C:

conformer  shape                                                    ΔE (kJ/mol)
1          C4-C5-C6-C7 -180°; C6-C7-C8-C9 -179°; C8-C9-N10-C11 9°   0.0
2          C4-C5-C6-C7 -180°; C6-C7-C8-C9 27°; C8-C9-N10-C11 -147°  12.0
3          C4-C5-C6-C7 28°; C6-C7-C8-C9 29°; C8-C9-N10-C11 -6°      25.0
4          C4-C5-C6-C7 22°; C6-C7-C8-C9 -25°; C8-C9-N10-C11 148°    28.1

CC#C/C=C/C=C/C=C\N(C)C:

conformer  shape                                                     ΔE (kJ/mol)
1          C4-C5-C6-C7 180°; C6-C7-C8-C9 -178°; C8-C9-N10-C11 -5°    0.0
2          C4-C5-C6-C7 22°; C6-C7-C8-C9 179°; C8-C9-N10-C11 151°     13.9
3          C4-C5-C6-C7 -180°; C6-C7-C8-C9 39°; C8-C9-N10-C11 -154°   14.9
4          C4-C5-C6-C7 -22°; C6-C7-C8-C9 -173°; C8-C9-N10-C11 -168°  17.7